Computed deprotonation enthalpies (isolated molecules, 298.15 K, ±0.5 kcal/mol):

**COC(O)(CNC(C)=O)C(=O)O**

ion formed	atom	deprotonation enthalpy (kcal/mol)
COC(O)(CNC(C)=O)C(=O)[O-]	O	324.6
COC(O)(C[N-]C(C)=O)C(=O)O	N	340.6

**COC(O)(CNC(C)=O)C(F)F**

ion formed	atom	deprotonation enthalpy (kcal/mol)
COC(O)(C[N-]C(C)=O)C(F)F	N	344.9
COC([O-])(CNC(C)=O)C(F)F	O	348.5
[CH2-]C(=O)NCC(O)(OC)C(F)F	C	357.8

**COC(O)(CO)CS**

ion formed	atom	deprotonation enthalpy (kcal/mol)
COC(O)(CO)C[S-]	S	338.5
COC([O-])(CO)CS	O	347.4

**COC(O)(CO)Cc1ccco1**

ion formed	atom	deprotonation enthalpy (kcal/mol)
COC([O-])(CO)Cc1ccco1	O	352.1

**COC(O)(CO)P(C)C**

ion formed	atom	deprotonation enthalpy (kcal/mol)
COC([O-])(CO)P(C)C	O	345.5

**COC(O)(COC(C)=O)C1CCC1**

ion formed	atom	deprotonation enthalpy (kcal/mol)
COC([O-])(COC(C)=O)C1CCC1	O	354.9
[CH2-]C(=O)OCC(O)(OC)C1CCC1	C	357.2